**Computed isomers (isolated molecules, 298.15 K)**

**C7H7ClN2O3 (±0.02 eV)**

isomer: relative enthalpy (eV)
COC(=O)/C(=N/O)n1cccc1Cl: 0.000
O=[N+]([O-])c1ccc(Cl)cc1NCO: 0.419

**C11H11F3O3 (±0.03 eV)**

Cc1ccc(COC(=O)OCC(F)(F)F)cc1: 0.358
O=C(O)[C@H](CO)Cc1ccc(C(F)(F)F)cc1: 0.000
COc1ccc(/C=C/[C@H](O)OC(F)(F)F)cc1: 1.542

**C18H17N3O (±0.014 eV)**

Cc1cccc([C@H](/C=N/O)Cc2cncc3cnccc23)c1: 0.000
Cc1cccc([C@H](/C=N\O)Cc2cncc3cnccc23)c1: 0.083

**C13H24FNSSi (±0.012 eV)**

CC(C)(C)[C@H]([C@H](F)Cc1cncs1)[Si](C)(C)C: 0.000
CC(C)(C)[C@H]([C@@H](F)Cc1cncs1)[Si](C)(C)C: 0.147